Bonds broken and formed, computed (gas phase, 298.15 K, bond dissociation enthalpies in kJ/mol, ±2 kJ/mol)

N#CC(N)(C#N)CCl + chloromethane, CCl -> acetonitrile, CC#N + N#CC(N)(Cl)CCl: ΔH -47.1 kJ/mol
  broken: C-C in N#CC(N)(C#N)CCl 385.8, C-Cl in chloromethane, CCl 349.7
  formed: C-C in acetonitrile, CC#N 511.7, C-Cl in N#CC(N)(Cl)CCl 270.9